Reaction enthalpies from bond strengths, computed (gas phase, 298.15 K, bond dissociation enthalpies in kcal/mol, from a machine-learned potential, ±0.6 kcal/mol):

NCC1CC(=O)N(Cc2ccccc2)C1 + Br → NCC1CC(=O)N(Br)C1 + Cc1ccccc1
Broken: N-C in NCC1CC(=O)N(Cc2ccccc2)C1 83.8, Br-H in Br 87.2
Formed: N-Br in NCC1CC(=O)N(Br)C1 54.7, C-H in Cc1ccccc1 89.5
ΔH = 171.0 - 144.2 = 26.8 kcal/mol

COCNCC(=O)OC + C → COC + COCNCC=O
Broken: O-C in COCNCC(=O)OC 100.3, C-H in C 104.7
Formed: O-C in COC 83.5, C-H in COCNCC=O 89.2
ΔH = 205.0 - 172.7 = 32.3 kcal/mol

CC(=O)OCCC(C)Cc1ccccc1 + N → CC(=O)OCN + CC(C)Cc1ccccc1
Broken: C-C in CC(=O)OCCC(C)Cc1ccccc1 89.4, N-H in N 107.2
Formed: C-N in CC(=O)OCN 90.4, C-H in CC(C)Cc1ccccc1 101.8
ΔH = 196.6 - 192.2 = 4.4 kcal/mol

N#Cc1ccc(-c2ccon2)cc1 + CCl → CC#N + Clc1ccc(-c2ccon2)cc1
Broken: C-C in N#Cc1ccc(-c2ccon2)cc1 133.6, C-Cl in CCl 83.6
Formed: C-C in CC#N 122.3, C-Cl in Clc1ccc(-c2ccon2)cc1 97.1
ΔH = 217.2 - 219.4 = -2.2 kcal/mol